Bonds broken and formed (computed, gas phase, 298.15 K, bond dissociation enthalpies in kJ/mol, ±2 kJ/mol):

O=C(O)c1nccc(C(F)(F)F)n1 + hydrogen chloride (Cl) → O=C(O)c1ncc(Cl)c(C(F)(F)F)n1 + hydrogen ([H][H]); broken C-H in O=C(O)c1nccc(C(F)(F)F)n1 488.2, Cl-H in hydrogen chloride (Cl) 431.1; formed C-Cl in O=C(O)c1ncc(Cl)c(C(F)(F)F)n1 398.6, H-H in hydrogen ([H][H]) 435.4; ΔH 919.3 - 834.0 = 85.3 kJ/mol

[SiH3]C(Cl)Cl + chloromethane (CCl) → methane (C) + [SiH3]C(Cl)(Cl)Cl; broken H-C in [SiH3]C(Cl)Cl 377.0, C-Cl in chloromethane (CCl) 349.7; formed H-C in methane (C) 438.0, C-Cl in [SiH3]C(Cl)(Cl)Cl 290.1; ΔH 726.7 - 728.1 = -1.4 kJ/mol

Nc1ccc(C(=O)O)[nH]1 + chlorine (ClCl) → Nc1ccc(Cl)[nH]1 + O=C(O)Cl; broken C-C in Nc1ccc(C(=O)O)[nH]1 496.1, Cl-Cl in chlorine (ClCl) 242.0; formed C-Cl in Nc1ccc(Cl)[nH]1 424.3, C-Cl in O=C(O)Cl 352.0; ΔH 738.1 - 776.3 = -38.2 kJ/mol